**Deprotonation enthalpies (computed, isolated molecules, 298.15 K, ±2 kJ/mol)**

**O=CC(O)C(O)CF**

ion formed,atom,deprotonation enthalpy (kJ/mol)
O=CC(O)C([O-])CF,O,1456.7
O=C[C-](O)C(O)CF,C,1461.0
O=CC([O-])C(O)CF,O,1473.7

**O=CCC(O)C(O)c1ccco1**

ion formed,atom,deprotonation enthalpy (kJ/mol)
O=C[CH-]C(O)C(O)c1ccco1,C,1448.9
O=CCC([O-])C(O)c1ccco1,O,1469.0
O=CCC(O)C([O-])c1ccco1,O,1475.4

**O=[N+]([O-])C(O)C(O)CB(O)O**

ion formed,atom,deprotonation enthalpy (kJ/mol)
O=[N+]([O-])C([O-])C(O)CB(O)O,O,1383.5
O=[N+]([O-])C(O)C([O-])CB(O)O,O,1383.8
O=[N+]([O-])[C-](O)C(O)CB(O)O,C,1390.1
O=[N+]([O-])C(O)C(O)CB([O-])O,O,1396.4

**O=[N+]([O-])CC(O)CO**

ion formed,atom,deprotonation enthalpy (kJ/mol)
O=[N+]([O-])[CH-]C(O)CO,C,1430.0
O=[N+]([O-])CC([O-])CO,O,1464.3
O=[N+]([O-])CC(O)C[O-],O,1472.9